## Reaction enthalpies from bond strengths, computed (isolated molecules, 298.15 K, bond dissociation enthalpies in kJ/mol, from a machine-learned potential, ±2 kJ/mol)

NC(=O)C1OCCC1S + chlorine (ClCl) -> NC(=O)Cl + SC1CCOC1Cl; broken C-C in NC(=O)C1OCCC1S 348.0, Cl-Cl in chlorine (ClCl) 242.0; formed C-Cl in NC(=O)Cl 353.2, C-Cl in SC1CCOC1Cl 343.4; ΔH 590.0 - 696.6 = -106.6 kJ/mol

NC(=O)CC1CCC(C(N)=O)CC1 + hydrogen peroxide (OO) -> NC(=O)CO + NC(=O)C1CCC(O)CC1; broken C-C in NC(=O)CC1CCC(C(N)=O)CC1 360.3, O-O in hydrogen peroxide (OO) 209.5; formed C-O in NC(=O)CO 385.9, C-O in NC(=O)C1CCC(O)CC1 402.5; ΔH 569.8 - 788.4 = -218.6 kJ/mol